## Reaction thermochemistry (calculated, isolated molecules, 298.15 K, ±3 kJ/mol)

| reaction | ΔH (kJ/mol) |
| --- | --- |
| CC(=NO)c1ccc(C#N)cn1 + water, O ⇌ CC(=O)c1ccc(C#N)cn1 + hydroxylamine, NO | 35 |
| ethane, CC + N#Cc1ccc(C=O)nc1 ⇌ CC(=O)c1ccc(C#N)cn1 + methane, C | -43 |
| CC(O)(O)c1ccc(C#N)cn1 ⇌ CC(=O)c1ccc(C#N)cn1 + water, O | 21 |
| COC(C)(O)c1ccc(C#N)cn1 ⇌ CC(=O)c1ccc(C#N)cn1 + methanol, CO | 39 |